**Computed acidities (isolated molecules, 298.15 K, ±0.02 eV)**

**C=C(COC=COC(C)=O)NC(C)=O**

ion formed	atom	deprotonation enthalpy (eV)
C=C(COC=COC(C)=O)[N-]C(C)=O	N	15.086
C=C(COC=COC([CH2-])=O)NC(C)=O	C	15.232
C=C(COC=COC(C)=O)NC([CH2-])=O	C	15.967

**CC(=O)C1(S)CCCCNC1**

ion formed	atom	deprotonation enthalpy (eV)
CC(=O)C1([S-])CCCCNC1	S	14.722
[CH2-]C(=O)C1(S)CCCCNC1	C	15.470
CC(=O)C1(S)CCCC[N-]C1	N	16.187

**CCOC1(O)CCC1C**

ion formed	atom	deprotonation enthalpy (eV)
CCOC1([O-])CCC1C	O	15.671

**O=S(=O)(O)Cc1cccs1**

ion formed	atom	deprotonation enthalpy (eV)
O=S(=O)([O-])Cc1cccs1	O	13.643
O=S(=O)(O)[CH-]c1cccs1	C	15.094